**Hydrolysis of the phosphate with O by substituent (computed, isolated molecules, 298.15 K, machine-learned potential, ±3 kJ/mol)**

substituent,molecule,product,reaction enthalpy (kJ/mol)
fluoro,O=P(O)(O)OCC(O)F,O=P(O)(O)O + OCC(O)F,9.8
chloro,O=P(O)(O)OCC(O)Cl,O=P(O)(O)O + OCC(O)Cl,11.0
formyl,O=CC(O)COP(=O)(O)O,O=CC(O)CO + O=P(O)(O)O,11.0
acetoxy,CC(=O)OC(O)COP(=O)(O)O,CC(=O)OC(O)CO + O=P(O)(O)O,11.4
bromo,O=P(O)(O)OCC(O)Br,O=P(O)(O)O + OCC(O)Br,12.6
trifluoromethoxy,O=P(O)(O)OCC(O)OC(F)(F)F,O=P(O)(O)O + OCC(O)OC(F)(F)F,14.1
carboxy,O=C(O)C(O)COP(=O)(O)O,O=C(O)C(O)CO + O=P(O)(O)O,14.3
trifluoromethyl,O=P(O)(O)OCC(O)C(F)(F)F,O=P(O)(O)O + OCC(O)C(F)(F)F,15.2
4-chlorophenyl,O=P(O)(O)OCC(O)c1ccc(Cl)cc1,O=P(O)(O)O + OCC(O)c1ccc(Cl)cc1,16.4
phenoxy,O=P(O)(O)OCC(O)Oc1ccccc1,O=P(O)(O)O + OCC(O)Oc1ccccc1,16.7
phenyl,O=P(O)(O)OCC(O)c1ccccc1,O=P(O)(O)O + OCC(O)c1ccccc1,18.1
2-oxopropyl,CC(=O)CC(O)COP(=O)(O)O,CC(=O)CC(O)CO + O=P(O)(O)O,18.7
acetyl,CC(=O)C(O)COP(=O)(O)O,CC(=O)C(O)CO + O=P(O)(O)O,18.8
methylthio,CSC(O)COP(=O)(O)O,CSC(O)CO + O=P(O)(O)O,18.9
4-fluorophenyl,O=P(O)(O)OCC(O)c1ccc(F)cc1,O=P(O)(O)O + OCC(O)c1ccc(F)cc1,19.0
4-cyanophenyl,N#Cc1ccc(C(O)COP(=O)(O)O)cc1,N#Cc1ccc(C(O)CO)cc1 + O=P(O)(O)O,19.2
hydroxy,O=P(O)(O)OCC(O)O,O=P(O)(O)O + OCC(O)O,19.3
4-(trifluoromethyl)phenyl,O=P(O)(O)OCC(O)c1ccc(C(F)(F)F)cc1,O=P(O)(O)O + OCC(O)c1ccc(C(F)(F)F)cc1,19.4
methoxy,COC(O)COP(=O)(O)O,COC(O)CO + O=P(O)(O)O,19.5
4-pyridyl,O=P(O)(O)OCC(O)c1ccncc1,O=P(O)(O)O + OCC(O)c1ccncc1,19.6
carbamoyl,NC(=O)C(O)COP(=O)(O)O,NC(=O)C(O)CO + O=P(O)(O)O,20.0
methoxymethyl,COCC(O)COP(=O)(O)O,COCC(O)CO + O=P(O)(O)O,20.2
ethynyl,C#CC(O)COP(=O)(O)O,C#CC(O)CO + O=P(O)(O)O,20.9
2-hydroxyethyl,O=P(O)(O)OCC(O)CCO,O=P(O)(O)O + OCCC(O)CO,21.1
benzyl,O=P(O)(O)OCC(O)Cc1ccccc1,O=P(O)(O)O + OCC(O)Cc1ccccc1,21.2
carboxymethyl,O=C(O)CC(O)COP(=O)(O)O,O=C(O)CC(O)CO + O=P(O)(O)O,21.4
4-methylphenyl,Cc1ccc(C(O)COP(=O)(O)O)cc1,Cc1ccc(C(O)CO)cc1 + O=P(O)(O)O,21.6
2-furyl,O=P(O)(O)OCC(O)c1ccco1,O=P(O)(O)O + OCC(O)c1ccco1,22.0
isopropenyl,C=C(C)C(O)COP(=O)(O)O,C=C(C)C(O)CO + O=P(O)(O)O,22.3
nitro,O=[N+]([O-])C(O)COP(=O)(O)O,O=P(O)(O)O + O=[N+]([O-])C(O)CO,22.9
propynyl,CC#CC(O)COP(=O)(O)O,CC#CC(O)CO + O=P(O)(O)O,23.1
silyl,O=P(O)(O)OCC(O)[SiH3],O=P(O)(O)O + OCC(O)[SiH3],24.1
H,O=P(O)(O)OCCO,O=P(O)(O)O + OCCO,26.0
ethyl,CCC(O)COP(=O)(O)O,CCC(O)CO + O=P(O)(O)O,26.1
cyclobutyl,O=P(O)(O)OCC(O)C1CCC1,O=P(O)(O)O + OCC(O)C1CCC1,26.7
trimethylsilyl,C[Si](C)(C)C(O)COP(=O)(O)O,C[Si](C)(C)C(O)CO + O=P(O)(O)O,27.3
isopropyl,CC(C)C(O)COP(=O)(O)O,CC(C)C(O)CO + O=P(O)(O)O,27.4
amino,NC(O)COP(=O)(O)O,NC(O)CO + O=P(O)(O)O,28.0
dimethylphosphino,CP(C)C(O)COP(=O)(O)O,CP(C)C(O)CO + O=P(O)(O)O,31.4
dimethylamino,CN(C)C(O)COP(=O)(O)O,CN(C)C(O)CO + O=P(O)(O)O,41.6